Relaxed molecules: calculated positions (Å); atoms in the order of the SMILES, hydrogens last

Positions:
C1 2.855 -1.981 0.959
C2 1.904 -1.804 0.241
C3 0.756 -1.553 -0.632
C4 0.804 -0.181 -1.249
C5 0.073 0.875 -0.875
C6 -0.901 0.938 0.228
C7 -0.648 0.429 1.439
C8 -2.182 1.660 -0.082
H9 3.692 -2.143 1.592
H10 0.750 -2.304 -1.423
H11 -0.162 -1.671 -0.056
H12 1.494 -0.060 -2.076
H13 0.176 1.784 -1.458
H14 0.297 -0.043 1.669
H15 -1.380 0.503 2.233
H16 -2.827 1.711 0.794
H17 -1.974 2.678 -0.416
H18 -2.724 1.162 -0.887

Bonds of each atom but hydrogen, with their lengths:
C1: C2 1.205, H9 1.062
C2: C1 1.205, C3 1.464
C3: C2 1.464, C4 1.505, H10 1.091, H11 1.090
C4: C3 1.505, C5 1.338, H12 1.084
C5: C4 1.338, C6 1.473, H13 1.085
C6: C5 1.473, C7 1.338, C8 1.503
C7: C6 1.338, H14 1.081, H15 1.082
C8: C6 1.503, H16 1.089, H17 1.091, H18 1.091

Double bonds: C4=C5, C6=C7
Triple bond: C1#C2

SMILES: C#CC/C=C\C(=C)C

Positions:
O1 0.326 3.160 0.593
S2 0.812 2.103 -0.207
O3 1.540 2.340 -1.396
O4 1.675 1.113 0.636
O5 -0.463 1.225 -0.510
C6 -0.275 -0.006 -1.247
C7 -0.911 -1.136 -0.465
C8 -0.160 -1.558 0.786
O9 -0.049 -0.532 1.779
H10 1.088 0.625 1.265
H11 0.787 -0.176 -1.417
H12 -0.764 0.130 -2.208
H13 -1.937 -0.859 -0.213
H14 -0.973 -2.008 -1.119
H15 0.867 -1.826 0.542
H16 -0.640 -2.431 1.228
H17 -0.920 -0.166 1.953

Bonds of each atom but hydrogen, with their lengths:
O1: S2 1.412
S2: O1 1.412, O3 1.414, O4 1.561, O5 1.577
O3: S2 1.414
O4: S2 1.561, H10 0.989
O5: S2 1.577, C6 1.447
C6: O5 1.447, C7 1.514, H11 1.089, H12 1.087
C7: C6 1.514, C8 1.519, H13 1.092, H14 1.092
C8: C7 1.519, O9 1.432, H15 1.089, H16 1.090
O9: C8 1.432, H17 0.961

Double bonds: O1=S2, S2=O3

SMILES: O=S(=O)(O)OCCCO

Positions:
N1 0.032 0.420 -1.501
C2 0.358 0.276 -0.102
C3 0.882 -1.119 0.159
F4 -0.041 -2.057 -0.273
C5 -0.791 0.642 0.829
F6 -0.439 0.509 2.115
F7 -1.145 1.923 0.647
F8 -1.879 -0.099 0.628
H9 -0.329 1.343 -1.700
H10 -0.671 -0.258 -1.764
H11 1.162 0.971 0.154
H12 1.065 -1.288 1.218
H13 1.795 -1.264 -0.414

Bonds of each atom but hydrogen, with their lengths:
N1: C2 1.444, H9 1.011, H10 1.011
C2: N1 1.444, C3 1.513, C5 1.523, H11 1.093
C3: C2 1.513, F4 1.385, H12 1.088, H13 1.088
F4: C3 1.385
C5: C2 1.523, F6 1.340, F7 1.341, F8 1.332
F6: C5 1.340
F7: C5 1.341
F8: C5 1.332

SMILES: N[C@H](CF)C(F)(F)F

Positions:
C1 -0.127 -0.220 -1.983
C2 -0.370 1.018 -1.551
C3 -0.216 2.215 -2.444
C4 -0.825 1.338 -0.162
C5 -2.226 1.989 -0.002
C6 -2.384 1.208 1.317
C7 -1.274 0.247 0.840
C8 -0.286 -0.264 1.880
C9 0.802 -1.107 1.274
C10 0.587 -2.462 1.019
C11 1.553 -3.230 0.381
C12 2.756 -2.650 -0.011
C13 2.984 -1.302 0.245
C14 2.013 -0.540 0.885
H15 -0.220 -1.082 -1.337
H16 0.191 -0.397 -3.002
H17 0.114 1.928 -3.440
H18 0.510 2.917 -2.027
H19 -1.162 2.754 -2.535
H20 -0.083 1.982 0.323
H21 -2.904 1.617 -0.770
H22 -2.283 3.075 0.036
H23 -3.360 0.785 1.547
H24 -2.041 1.799 2.169
H25 -1.715 -0.591 0.294
H26 0.154 0.593 2.395
H27 -0.831 -0.845 2.628
H28 -0.348 -2.917 1.322
H29 1.371 -4.278 0.192
H30 3.509 -3.244 -0.508
H31 3.917 -0.845 -0.053
H32 2.194 0.510 1.077

Bonds of each atom but hydrogen, with their lengths:
C1: C2 1.334, H15 1.081, H16 1.082
C2: C1 1.334, C3 1.501, C4 1.496
C3: C2 1.501, H17 1.088, H18 1.093, H19 1.093
C4: C2 1.496, C5 1.553, C7 1.548, H20 1.096
C5: C4 1.553, C6 1.541, H21 1.090, H22 1.088
C6: C5 1.541, C7 1.544, H23 1.088, H24 1.092
C7: C4 1.548, C6 1.544, C8 1.523, H25 1.093
C8: C7 1.523, C9 1.504, H26 1.092, H27 1.093
C9: C8 1.504, C10 1.395, C14 1.393
C10: C9 1.395, C11 1.389, H28 1.083
C11: C10 1.389, C12 1.392, H29 1.080
C12: C11 1.392, C13 1.391, H30 1.080
C13: C12 1.391, C14 1.390, H31 1.081
C14: C9 1.393, C13 1.390, H32 1.083

Double bond: C1=C2
Aromatic bonds: C9:C10, C9:C14, C10:C11, C11:C12, C12:C13, C13:C14

SMILES: C=C(C)[C@H]1CC[C@@H]1Cc1ccccc1